Tautomeric equilibria (computed, isolated molecules, 298.15 K, from a machine-learned potential, ±0.7 kcal/mol):

| tautomer A | tautomer B | ΔH (A to B) (kcal/mol) | ΔG (A to B) (kcal/mol) |
| --- | --- | --- | --- |
| C=CC=C(C(=O)CCO)S(C)(=O)=O | C=CC=C(C(O)=CCO)S(C)(=O)=O | 10.9 | 10.3 |
| C=CC=C(C(=O)CCO)c1ccc(N)cc1 | C=CCC(C(O)=CCO)=C1C=CC(=N)C=C1 | 33.3 | 33.3 |
| C=CC=C(C(=O)CCO)c1ccc(N)cc1 | C=CC=C(C(O)=CCO)c1ccc(N)cc1 | 9.6 | 9.4 |
| C=CC=C(C(=O)CCO)c1ccc(N)cc1 | C=CCC(C(=O)CCO)=C1C=CC(=N)C=C1 | 24.7 | 25.0 |
| C=CC=C(C(=O)CO)c1ccc(F)cc1 | CC=CC(C(=O)C=O)c1ccc(F)cc1 | 0.7 | 0.0 |
| C=CC=C(C(=O)CO)c1ccc(F)cc1 | CCC=C(C(=O)C=O)c1ccc(F)cc1 | -1.0 | -1.6 |
| C=CC=C(C(=O)CO)c1ccc(F)cc1 | C=CC=C(c1ccc(F)cc1)C(O)C=O | 5.3 | 5.5 |
| C=CC=C(C(=O)CO)c1ccc(F)cc1 | CC=CC(=C(O)C=O)c1ccc(F)cc1 | -6.2 | -6.1 |